Bond dissociation enthalpy by substituent, calculated (gas phase, 298.15 K, from a machine-learned potential, ±3 kJ/mol)

| substituent | molecule | product | bond dissociation enthalpy (kJ/mol) |
| --- | --- | --- | --- |
| methyl | Cc1cccc(NC(=O)CCN)c1 | Cc1cccc([N]C(=O)CCN)c1 + [H] | 409.3 |
| tert-butyl | CC(C)(C)c1cccc(NC(=O)CCN)c1 | CC(C)(C)c1cccc([N]C(=O)CCN)c1 + [H] | 409.3 |
| ethyl | CCc1cccc(NC(=O)CCN)c1 | CCc1cccc([N]C(=O)CCN)c1 + [H] | 409.9 |
| isopropyl | CC(C)c1cccc(NC(=O)CCN)c1 | CC(C)c1cccc([N]C(=O)CCN)c1 + [H] | 410.3 |
| H | NCCC(=O)Nc1ccccc1 | NCCC(=O)[N]c1ccccc1 + [H] | 411.0 |
| hydroxymethyl | NCCC(=O)Nc1cccc(CO)c1 | NCCC(=O)[N]c1cccc(CO)c1 + [H] | 412.0 |
| phenyl | NCCC(=O)Nc1cccc(-c2ccccc2)c1 | NCCC(=O)[N]c1cccc(-c2ccccc2)c1 + [H] | 412.0 |
| methylthio | CSc1cccc(NC(=O)CCN)c1 | CSc1cccc([N]C(=O)CCN)c1 + [H] | 412.8 |
| carbamoyl | NCCC(=O)Nc1cccc(C(N)=O)c1 | NCCC(=O)[N]c1cccc(C(N)=O)c1 + [H] | 413.1 |
| acetoxy | CC(=O)Oc1cccc(NC(=O)CCN)c1 | CC(=O)Oc1cccc([N]C(=O)CCN)c1 + [H] | 413.3 |
| ethynyl | C#Cc1cccc(NC(=O)CCN)c1 | C#Cc1cccc([N]C(=O)CCN)c1 + [H] | 414.0 |
| bromo | NCCC(=O)Nc1cccc(Br)c1 | NCCC(=O)[N]c1cccc(Br)c1 + [H] | 414.0 |
| acetamido | CC(=O)Nc1cccc(NC(=O)CCN)c1 | CC(=O)Nc1cccc([N]C(=O)CCN)c1 + [H] | 415.7 |
| chloro | NCCC(=O)Nc1cccc(Cl)c1 | NCCC(=O)[N]c1cccc(Cl)c1 + [H] | 416.2 |
| formyl | NCCC(=O)Nc1cccc(C=O)c1 | NCCC(=O)[N]c1cccc(C=O)c1 + [H] | 417.5 |
| acetyl | CC(=O)c1cccc(NC(=O)CCN)c1 | CC(=O)c1cccc([N]C(=O)CCN)c1 + [H] | 417.7 |
| hydroxy | NCCC(=O)Nc1cccc(O)c1 | NCCC(=O)[N]c1cccc(O)c1 + [H] | 419.7 |
| carboxy | NCCC(=O)Nc1cccc(C(=O)O)c1 | NCCC(=O)[N]c1cccc(C(=O)O)c1 + [H] | 420.2 |
| cyano | N#Cc1cccc(NC(=O)CCN)c1 | N#Cc1cccc([N]C(=O)CCN)c1 + [H] | 423.0 |
| nitro | NCCC(=O)Nc1cccc([N+](=O)[O-])c1 | NCCC(=O)[N]c1cccc([N+](=O)[O-])c1 + [H] | 424.7 |